# Conformers (computed, isolated molecules, atoms numbered as in the SMILES, hydrogens last, machine-learned potential, ±0.004 eV)

## CSC[P@H]SC

conformer	shape	relative energy (eV)
1	C1-S2-C3-P4 -73°; S2-C3-P4-S5 -77°; C3-P4-S5-C6 106°	0.000
2	C1-S2-C3-P4 74°; S2-C3-P4-S5 174°; C3-P4-S5-C6 -56°	0.002
3	C1-S2-C3-P4 75°; S2-C3-P4-S5 171°; C3-P4-S5-C6 111°	0.003
4	C1-S2-C3-P4 -86°; S2-C3-P4-S5 161°; C3-P4-S5-C6 -59°	0.037
5	C1-S2-C3-P4 -71°; S2-C3-P4-S5 -78°; C3-P4-S5-C6 -57°	0.055

## CSC[P@H]c1ccc(N)cc1

conformer	shape	relative energy (eV)
1	C1-S2-C3-P4 71°; S2-C3-P4-C5 173°; C3-P4-C5-C6 -71°; C7-C8-N9-H20 25°	0.000
2	C1-S2-C3-P4 -74°; S2-C3-P4-C5 -79°; C3-P4-C5-C6 -76°; C7-C8-N9-H20 158°	0.000
3	C1-S2-C3-P4 98°; S2-C3-P4-C5 -70°; C3-P4-C5-C6 -73°; C7-C8-N9-H20 -26°	0.005
4	C1-S2-C3-P4 179°; S2-C3-P4-C5 57°; C3-P4-C5-C6 -80°; C7-C8-N9-H20 157°	0.008
5	C1-S2-C3-P4 -77°; S2-C3-P4-C5 165°; C3-P4-C5-C6 -70°; C7-C8-N9-H20 -26°	0.026

## CS[P@H]CC(=O)O

conformer	shape	relative energy (eV)
1	C1-S2-P3-C4 -109°; S2-P3-C4-C5 78°; P3-C4-C5-O6 -4°; C4-C5-O7-H14 179°	0.000
2	C1-S2-P3-C4 -103°; S2-P3-C4-C5 -45°; P3-C4-C5-O6 -65°; C4-C5-O7-H14 -177°	0.006
3	C1-S2-P3-C4 48°; S2-P3-C4-C5 55°; P3-C4-C5-O6 -110°; C4-C5-O7-H14 -177°	0.011
4	C1-S2-P3-C4 56°; S2-P3-C4-C5 -179°; P3-C4-C5-O6 -108°; C4-C5-O7-H14 -178°	0.058
5	C1-S2-P3-C4 -107°; S2-P3-C4-C5 -168°; P3-C4-C5-O6 23°; C4-C5-O7-H14 -179°	0.060

## CS[P@H]C[C@H]1CO1

conformer	shape	relative energy (eV)
1	C1-S2-P3-C4 -119°; S2-P3-C4-C5 -53°; P3-C4-C5-C6 95°	0.000
2	C1-S2-P3-C4 -112°; S2-P3-C4-C5 -55°; P3-C4-C5-C6 -142°	0.006
3	C1-S2-P3-C4 -98°; S2-P3-C4-C5 91°; P3-C4-C5-C6 -142°	0.020
4	C1-S2-P3-C4 47°; S2-P3-C4-C5 62°; P3-C4-C5-C6 -162°	0.045
5	C1-S2-P3-C4 54°; S2-P3-C4-C5 -176°; P3-C4-C5-C6 92°	0.052